Geometry, computed (isolated molecules, Å, at the energy minimum)

N[C@@H](C(=O)NCc1ccco1)C(F)F, C8H10F2N2O2:

Rotational constants (GHz): 1.806, 0.287, 0.280

24
C8H10F2N2O2
N 2.786 0.079 -0.535
C 2.033 0.930 0.369
C 0.734 0.284 0.849
O 0.098 0.775 1.768
N 0.370 -0.823 0.175
C -0.909 -1.459 0.427
C -2.005 -0.911 -0.412
C -3.037 -0.069 -0.160
C -3.725 0.108 -1.404
C -3.053 -0.638 -2.313
O -1.999 -1.271 -1.729
C 2.824 1.381 1.582
F 3.868 2.153 1.174
F 3.362 0.290 2.196
H 3.453 0.631 -1.056
H 3.315 -0.601 -0.003
H 1.733 1.833 -0.165
H 0.924 -1.061 -0.632
H -1.154 -1.295 1.473
H -0.802 -2.529 0.253
H -3.265 0.378 0.791
H -4.597 0.707 -1.594
H -3.187 -0.822 -3.362
H 2.232 1.930 2.307

N[C@@H](C(=O)NCc1ccco1)c1ccncc1, C12H13N3O2:

Rotational constants (GHz): 1.369, 0.204, 0.197

30
C12H13N3O2
N -0.727 1.331 -1.536
C -1.394 0.290 -0.760
C -0.368 -0.605 -0.054
O -0.644 -1.752 0.252
N 0.803 0.002 0.230
C 1.895 -0.722 0.851
C 2.864 -1.261 -0.138
C 3.087 -2.499 -0.643
C 4.137 -2.357 -1.609
C 4.464 -1.043 -1.614
O 3.700 -0.354 -0.723
C -2.291 0.888 0.300
C -2.160 2.203 0.731
C -3.009 2.669 1.730
N -3.949 1.927 2.317
C -4.058 0.661 1.900
C -3.266 0.101 0.907
H -0.270 0.919 -2.339
H -1.410 1.989 -1.890
H -1.993 -0.395 -1.364
H 0.943 0.922 -0.156
H 1.460 -1.550 1.405
H 2.403 -0.058 1.549
H 2.560 -3.394 -0.366
H 4.585 -3.127 -2.210
H 5.187 -0.465 -2.159
H -1.410 2.855 0.308
H -2.925 3.691 2.077
H -4.821 0.067 2.385
H -3.394 -0.933 0.620

N[C@@H](C(=O)NCc1cccs1)C(F)(F)F, C8H9F3N2OS:

Rotational constants (GHz): 1.118, 0.260, 0.253

24
C8H9F3N2OS
N -1.482 -1.018 -2.041
C -2.093 0.013 -1.224
C -1.385 0.137 0.133
O -1.412 1.161 0.789
N -0.791 -1.006 0.534
C -0.008 -1.036 1.757
C 1.404 -0.573 1.556
C 1.864 0.715 1.527
C 3.254 0.795 1.241
C 3.822 -0.433 1.054
S 2.672 -1.688 1.228
C -2.156 1.363 -1.931
F -0.936 1.872 -2.123
F -2.894 2.256 -1.290
F -2.705 1.199 -3.149
H -0.584 -0.704 -2.389
H -2.060 -1.222 -2.844
H -3.127 -0.269 -1.019
H -0.726 -1.749 -0.143
H -0.500 -0.378 2.470
H -0.031 -2.050 2.151
H 1.217 1.563 1.692
H 3.808 1.719 1.181
H 4.850 -0.666 0.839

N[C@@H](C(=O)O)C(=O)NCCc1ccccc1, C11H14N2O3:

Rotational constants (GHz): 0.800, 0.434, 0.331

30
C11H14N2O3
N -3.144 -1.357 1.410
C -2.629 -0.236 0.645
C -1.745 0.658 1.525
O -1.291 1.704 1.139
O -1.532 0.167 2.737
C -1.830 -0.765 -0.564
O -1.878 -1.953 -0.851
N -1.144 0.158 -1.251
C -0.237 -0.228 -2.317
C 1.018 -0.939 -1.801
C 1.715 -0.135 -0.739
C 1.521 -0.427 0.610
C 2.094 0.364 1.601
C 2.877 1.457 1.251
C 3.084 1.754 -0.093
C 2.506 0.964 -1.079
H -4.140 -1.283 1.551
H -2.958 -2.203 0.877
H -3.413 0.412 0.251
H -2.048 -0.671 2.751
H -1.023 1.054 -0.798
H -0.773 -0.880 -3.005
H 0.036 0.683 -2.848
H 0.728 -1.911 -1.404
H 1.682 -1.111 -2.650
H 0.915 -1.281 0.886
H 1.920 0.131 2.642
H 3.320 2.076 2.018
H 3.696 2.600 -0.371
H 2.671 1.200 -2.123

N[C@@H](C(=O)O)C(=O)NCO, C4H8N2O4:

Rotational constants (GHz): 2.166, 0.899, 0.731

18
C4H8N2O4
N -0.797 1.880 1.215
C -0.490 1.201 -0.031
C 0.836 1.711 -0.615
O 1.275 1.316 -1.666
O 1.433 2.620 0.136
C -0.439 -0.319 0.191
O -0.795 -0.795 1.261
N -0.018 -1.058 -0.847
C 0.113 -2.489 -0.665
O 1.086 -2.838 0.279
H -0.948 1.171 1.927
H -1.641 2.427 1.139
H -1.239 1.383 -0.803
H 0.837 2.724 0.913
H 0.487 -0.576 -1.578
H -0.864 -2.877 -0.377
H 0.415 -2.920 -1.614
H 0.747 -2.559 1.135

N[C@@H](C(=O)O)C(=O)NCc1ccccc1, C10H12N2O3:

Rotational constants (GHz): 1.101, 0.319, 0.299

27
C10H12N2O3
N 0.624 2.018 2.459
C 0.960 2.484 1.130
C 2.450 2.244 0.827
O 3.221 1.942 1.697
O 2.815 2.429 -0.433
C 0.101 1.855 0.033
O 0.307 2.145 -1.150
N -0.841 1.019 0.460
C -1.702 0.278 -0.446
C -1.206 -1.123 -0.697
C -1.944 -2.225 -0.280
C -1.475 -3.517 -0.508
C -0.261 -3.710 -1.153
C 0.483 -2.609 -1.572
C 0.013 -1.323 -1.348
H 0.243 2.766 3.018
H 1.481 1.710 2.908
H 0.813 3.562 1.014
H 1.999 2.511 -0.977
H -0.813 0.824 1.452
H -1.735 0.844 -1.375
H -2.705 0.251 -0.023
H -2.890 -2.076 0.226
H -2.057 -4.367 -0.180
H 0.106 -4.711 -1.330
H 1.428 -2.756 -2.076
H 0.586 -0.467 -1.679